## Calculated conformers of Cc1ccc(C/C(=N\O)B(O)O)cc1 (gas phase, atoms numbered as in the SMILES, hydrogens last, ±0.4 kJ/mol)

{"conformer": "1", "shape": "C4-C5-C6-C7 -92°; C5-C6-C7-N8 91°; C7-N8-O9-H22 179°; C6-C7-B10-O11 -4°; C7-B10-O11-H23 -180°; hydrogen bond O12-H···N8 2.29 Å", "relative_energy_kj_per_mol": 0.00}
{"conformer": "2", "shape": "C4-C5-C6-C7 -103°; C5-C6-C7-N8 85°; C7-N8-O9-H22 179°; C6-C7-B10-O11 -6°; C7-B10-O11-H23 -1°; hydrogen bond O12-H···N8 2.27 Å", "relative_energy_kj_per_mol": 15.64}
{"conformer": "3", "shape": "C4-C5-C6-C7 123°; C5-C6-C7-N8 110°; C7-N8-O9-H22 179°; C6-C7-B10-O11 -153°; C7-B10-O11-H23 -178°", "relative_energy_kj_per_mol": 16.00}
{"conformer": "4", "shape": "C4-C5-C6-C7 76°; C5-C6-C7-N8 86°; C7-N8-O9-H22 179°; C6-C7-B10-O11 171°; C7-B10-O11-H23 179°", "relative_energy_kj_per_mol": 27.07}